Computed deprotonation enthalpies (gas phase, 298.15 K, ±2 kJ/mol):

**O=CC(CO)CCO**

ion formed,atom,deprotonation enthalpy (kJ/mol)
O=C[C-](CO)CCO,C,1457.4
O=CC(C[O-])CCO,O,1469.6
O=CC(CO)CC[O-],O,1475.1

**CN(C)C(N)C(=O)NCCl**

ion formed,atom,deprotonation enthalpy (kJ/mol)
CN(C)C(N)C(=O)[N-]CCl,N,1455.4
CN(C)C([NH-])C(=O)NCCl,N,1553.4